Calculated electron affinities of radicals (gas phase, 298.15 K, from a machine-learned potential, ±0.5 kcal/mol)

radical: anion, electron affinity (kcal/mol)
- CCc1ncc(C[NH])cn1: CCc1ncc(C[NH-])cn1, 30.8
- CCc1ncc(C[O])cn1: CCc1ncc(C[O-])cn1, 57.6